# Bond dissociation enthalpies, calculated (isolated molecules, 298.15 K, ±2 kJ/mol)

## C=CCSSCC=O

bond	radicals formed	bond dissociation enthalpy (kJ/mol)
C-S	allyl radical, [CH2]C=C + O=CCS[S]	197.5
C-S	C=CCS[S] + [CH2]C=O	218.6
S-S	C=CC[S] + O=CC[S]	281.7
C-C	[CH2]SSCC=C + formyl radical, [CH]=O	324.5
C-H	C=C[CH]SSCC=O + hydrogen atom, [H]	352.6
C-H	C=CCSS[CH]C=O + hydrogen atom, [H]	366.8
C-H	C=CCSSC[C]=O + hydrogen atom, [H]	373.8
C-C	vinyl radical, [CH]=C + [CH2]SSCC=O	403.6
C-H	C=[C]CSSCC=O + hydrogen atom, [H]	459.1
C-H	[CH]=CCSSCC=O + hydrogen atom, [H]	468.1

## CC#CCSSCC(C)C

bond	radicals formed	bond dissociation enthalpy (kJ/mol)
C-S	[CH2]C#CC + CC(C)CS[S]	195.2
C-S	CC#CCS[S] + [CH2]C(C)C	252.8
S-S	CC#CC[S] + CC(C)C[S]	281.0
C-C	[CH2]SSCC#CC + isopropyl radical, C[CH]C	350.6
C-H	CC#C[CH]SSCC(C)C + hydrogen atom, [H]	354.8
C-C	CC#CCSSC[CH]C + methyl radical, [CH3]	365.3
C-H	[CH2]C#CCSSCC(C)C + hydrogen atom, [H]	378.2
C-H	CC#CCSS[CH]C(C)C + hydrogen atom, [H]	394.8
C-H	CC#CCSSC[C](C)C + hydrogen atom, [H]	398.2
C-H	[CH2]C(C)CSSCC#CC + hydrogen atom, [H]	425.5
C-C	[C]#CC + [CH2]SSCC(C)C	492.9
C-C	methyl radical, [CH3] + [C]#CCSSCC(C)C	526.1